# Electron affinities of radicals, computed (gas phase, 298.15 K, machine-learned potential, ±0.5 kcal/mol)

| radical | anion | electron affinity (kcal/mol) |
| --- | --- | --- |
| CSCN=CC[NH] | CSCN=CC[NH-] | 28.5 |
| C=CC1C[N]CC1Br | C=CC1C[N-]CC1Br | 31.0 |
| [O]CC1=NOCC1 | [O-]CC1=NOCC1 | 54.9 |
| C=C(C[O])n1ccnc1 | C=C(C[O-])n1ccnc1 | 61.2 |
| [CH2]S(=O)(=O)CC(=O)NC | [CH2-]S(=O)(=O)CC(=O)NC | 61.2 |
| CNC(=O)[CH]S(C)(=O)=O | CNC(=O)[CH-]S(C)(=O)=O | 69.3 |
| C[N]C(=O)CS(C)(=O)=O | C[N-]C(=O)CS(C)(=O)=O | 76.0 |